One bond to hydrogen stretched or pressed: computed positions (Å) and forces (eV/Å, ±0.009); atoms in the order of the SMILES, hydrogens last

| molecule | bond | relaxed length (Å) | length (Å) | force on H, away from its neighbour (eV/Å) | energy above the relaxed shape (eV) |
| --- | --- | --- | --- | --- | --- |
| CC(=O)O[C@H]1C[C@@H]1C1CCC1 | C10–H23 | 1.089 | 0.958 | 6.432 | 0.371 |
| CP(C)(=O)CS | C1–H7 | 1.088 | 1.305 | -4.019 | 0.534 |
| CC(C)C[C@](N)(C#N)CF | C1–H12 | 1.092 | 1.310 | -3.884 | 0.519 |
| CO/C(CCO)=N/CN(C)C | C11–H25 | 1.089 | 1.002 | 3.743 | 0.150 |
| C[S@](=O)CCC=O | C6–H15 | 1.104 | 0.972 | 5.943 | 0.343 |
| N#Cc1ccc(/C=C/C=C/C=C/C=O)cc1 | C13–H25 | 1.106 | 1.018 | 3.391 | 0.136 |
| O=C1N[C@H](S)[C@H]1c1ccc([N+](=O)[O-])cc1 | C9–H21 | 1.078 | 1.186 | -2.856 | 0.169 |

CC(=O)O[C@H]1C[C@@H]1C1CCC1

Positions:
C1 -2.153 -0.631 -3.492
C2 -1.000 -0.469 -2.547
O3 -0.197 -1.317 -2.265
O4 -0.976 0.782 -2.033
C5 0.064 1.012 -1.104
C6 -0.170 2.141 -0.163
C7 -0.191 0.708 0.332
C8 0.912 0.171 1.182
C9 0.785 0.252 2.721
C10 1.455 -1.137 2.801
C11 1.055 -1.362 1.327
H12 -3.085 -0.597 -2.930
H13 -2.169 0.187 -4.208
H14 -2.068 -1.583 -4.002
H15 1.051 0.832 -1.506
H16 -1.116 2.653 -0.248
H17 0.675 2.760 0.100
H18 -1.178 0.312 0.542
H19 1.867 0.604 0.869
H20 -0.264 0.200 3.018
H21 1.257 1.087 3.234
H22 1.083 -1.840 3.544
H23 2.405 -1.059 2.895
H24 1.750 -1.875 0.667
H25 0.078 -1.839 1.251

Forces:
C1 0.015 0.000 -0.014
C2 -0.033 0.040 0.004
O3 0.013 -0.010 0.000
O4 0.003 -0.027 -0.021
C5 0.023 0.021 0.014
C6 0.020 -0.005 0.005
C7 -0.037 0.009 -0.024
C8 0.033 0.004 -0.011
C9 -0.142 -0.017 0.035
C10 -6.091 -0.555 -0.540
C11 -0.115 -0.030 -0.017
H12 -0.002 0.003 0.006
H13 0.002 -0.012 0.010
H14 -0.005 -0.002 0.000
H15 -0.018 0.001 0.009
H16 0.005 -0.004 0.000
H17 -0.005 -0.005 -0.004
H18 0.015 0.000 0.002
H19 -0.020 -0.003 0.001
H20 0.031 0.020 -0.017
H21 0.015 -0.002 0.000
H22 -0.110 0.013 -0.036
H23 6.380 0.548 0.611
H24 0.001 0.006 0.013
H25 0.022 0.007 -0.024

CP(C)(=O)CS

Positions:
C1 -0.802 -0.134 1.474
P2 -0.139 0.485 -0.077
C3 -1.261 -0.109 -1.352
O4 0.090 1.944 -0.104
C5 1.390 -0.451 -0.358
S6 2.677 0.083 0.799
H7 -1.938 0.466 1.706
H8 -0.103 0.103 2.273
H9 -0.961 -1.212 1.436
H10 -1.367 -1.193 -1.316
H11 -2.236 0.354 -1.209
H12 -0.877 0.186 -2.327
H13 1.708 -0.296 -1.389
H14 1.230 -1.517 -0.198
H15 2.400 1.391 0.680

Forces:
C1 -3.031 1.582 0.577
P2 -0.195 0.188 -0.013
C3 0.010 -0.024 0.004
O4 0.027 -0.036 -0.006
C5 -0.005 -0.032 0.052
S6 -0.004 0.024 0.004
H7 3.502 -1.838 -0.715
H8 -0.149 0.093 0.073
H9 -0.166 0.057 0.042
H10 -0.004 -0.002 -0.002
H11 0.008 0.004 0.010
H12 0.007 0.004 -0.012
H13 -0.009 0.000 -0.004
H14 0.006 0.003 -0.006
H15 0.003 -0.021 -0.004

CC(C)C[C@](N)(C#N)CF

Positions:
C1 -1.487 -2.066 -0.329
C2 -0.315 -1.221 0.158
C3 0.983 -2.015 0.036
C4 -0.256 0.100 -0.625
C5 0.196 1.318 0.187
N6 1.532 1.136 0.735
C7 -0.812 1.571 1.251
N8 -1.584 1.731 2.098
C9 0.238 2.523 -0.739
F10 0.670 3.635 -0.039
H11 -2.434 -1.550 -0.177
H12 -1.362 -2.325 -1.607
H13 -1.527 -3.017 0.202
H14 -0.493 -0.989 1.212
H15 1.858 -1.429 0.309
H16 1.121 -2.343 -0.996
H17 0.950 -2.904 0.665
H18 -1.245 0.330 -1.027
H19 0.428 -0.004 -1.471
H20 1.824 1.992 1.191
H21 1.531 0.409 1.436
H22 -0.749 2.740 -1.143
H23 0.953 2.329 -1.536

Forces:
C1 0.371 -0.561 -3.146
C2 0.012 -0.085 -0.303
C3 0.048 0.007 0.010
C4 0.012 0.005 -0.007
C5 0.018 0.011 0.029
N6 -0.019 0.023 -0.042
C7 0.000 0.006 0.006
N8 0.001 -0.004 -0.007
C9 0.008 0.008 0.003
F10 0.003 0.002 0.003
H11 0.017 -0.033 -0.210
H12 -0.387 0.756 3.790
H13 0.027 -0.068 -0.199
H14 -0.059 -0.025 0.025
H15 -0.010 -0.005 0.011
H16 -0.023 0.014 0.004
H17 0.001 -0.002 0.003
H18 -0.009 -0.013 -0.004
H19 -0.010 -0.008 0.011
H20 0.006 -0.001 0.008
H21 0.001 -0.021 0.025
H22 -0.003 -0.003 -0.011
H23 -0.004 -0.004 0.003

CO/C(CCO)=N/CN(C)C

Positions:
C1 0.844 3.134 0.920
O2 1.443 1.908 1.336
C3 0.701 0.797 1.154
C4 1.497 -0.412 1.559
C5 2.278 -1.012 0.383
O6 1.487 -1.812 -0.461
N7 -0.470 0.897 0.670
C8 -1.231 -0.303 0.415
N9 -1.051 -0.735 -0.970
C10 -1.536 0.271 -1.904
C11 -1.742 -1.999 -1.179
H12 1.578 3.901 1.138
H13 -0.079 3.314 1.467
H14 0.618 3.106 -0.144
H15 0.857 -1.183 1.982
H16 2.201 -0.088 2.325
H17 3.055 -1.662 0.780
H18 2.770 -0.205 -0.169
H19 0.729 -1.293 -0.798
H20 -2.289 -0.075 0.608
H21 -0.944 -1.145 1.050
H22 -1.335 -0.060 -2.921
H23 -2.617 0.436 -1.795
H24 -1.023 1.211 -1.726
H25 -1.358 -2.697 -0.572
H26 -2.821 -1.915 -0.992
H27 -1.595 -2.320 -2.209

Forces:
C1 -0.026 -0.019 -0.008
O2 -0.008 0.004 -0.004
C3 -0.032 0.000 -0.002
C4 0.023 0.012 -0.012
C5 -0.023 -0.013 0.017
O6 0.007 0.006 0.005
N7 0.031 0.006 0.016
C8 -0.027 -0.017 -0.015
N9 0.003 0.061 -0.043
C10 0.000 0.019 0.002
C11 -1.349 2.428 -2.178
H12 0.013 0.015 0.001
H13 0.017 -0.007 -0.011
H14 0.003 0.004 0.017
H15 -0.005 -0.010 0.006
H16 -0.004 -0.003 -0.001
H17 0.003 -0.003 -0.002
H18 0.009 0.011 -0.012
H19 -0.002 0.000 0.000
H20 0.010 0.002 -0.002
H21 0.000 -0.002 0.007
H22 -0.004 -0.006 -0.003
H23 -0.001 -0.002 0.003
H24 0.004 0.012 0.000
H25 1.439 -2.594 2.282
H26 -0.042 0.048 -0.045
H27 -0.041 0.047 -0.019

C[S@](=O)CCC=O

Positions:
C1 1.024 0.403 1.565
S2 -0.528 -0.491 1.655
O3 -0.188 -1.926 1.480
C4 -1.241 0.054 0.077
C5 -0.493 -0.498 -1.122
C6 0.452 0.477 -1.763
O7 0.642 1.605 -1.377
H8 1.595 0.049 0.709
H9 0.836 1.471 1.487
H10 1.559 0.172 2.482
H11 -1.266 1.144 0.080
H12 -2.261 -0.326 0.113
H13 -1.183 -0.831 -1.901
H14 0.067 -1.397 -0.836
H15 0.922 0.140 -2.544

Forces:
C1 0.023 -0.005 -0.026
S2 -0.006 0.015 -0.022
O3 0.005 -0.019 0.007
C4 -0.036 -0.037 0.016
C5 -0.032 0.056 0.106
C6 -2.837 1.596 4.472
O7 0.014 0.396 0.204
H8 -0.014 0.003 0.020
H9 -0.007 0.009 -0.006
H10 0.004 -0.004 0.015
H11 0.006 0.004 -0.005
H12 0.009 0.010 0.003
H13 -0.016 -0.005 -0.004
H14 -0.009 -0.004 0.002
H15 2.896 -2.014 -4.783

N#Cc1ccc(/C=C/C=C/C=C/C=O)cc1

Positions:
N1 -0.291 -2.949 -6.777
C2 -0.211 -2.611 -5.671
C3 -0.107 -2.193 -4.304
C4 -0.558 -0.924 -3.925
C5 -0.448 -0.518 -2.607
C6 0.114 -1.360 -1.639
C7 0.271 -0.971 -0.240
C8 -0.053 0.217 0.305
C9 0.158 0.515 1.698
C10 -0.148 1.701 2.268
C11 0.077 1.977 3.664
C12 -0.222 3.141 4.271
C13 0.045 3.325 5.696
O14 -0.198 4.342 6.309
C15 0.552 -2.628 -2.035
C16 0.447 -3.048 -3.352
H17 -0.989 -0.268 -4.667
H18 -0.803 0.465 -2.334
H19 0.706 -1.726 0.407
H20 -0.486 1.004 -0.301
H21 0.593 -0.267 2.313
H22 -0.584 2.489 1.664
H23 0.520 1.182 4.258
H24 -0.665 3.971 3.736
H25 0.461 2.522 6.163
H26 0.986 -3.290 -1.298
H27 0.792 -4.027 -3.647

Forces:
N1 -0.003 0.018 0.054
C2 -0.001 -0.025 -0.056
C3 -0.010 0.017 -0.010
C4 0.005 0.007 0.043
C5 -0.013 0.007 -0.053
C6 0.010 -0.008 0.021
C7 0.008 -0.017 -0.015
C8 -0.005 0.010 0.011
C9 0.014 -0.002 0.025
C10 -0.007 -0.018 -0.001
C11 0.010 -0.012 0.013
C12 -0.051 0.103 -0.055
C13 -1.253 2.264 -1.645
O14 -0.088 0.304 0.118
C15 0.016 -0.014 0.004
C16 0.000 0.004 0.009
H17 -0.001 -0.004 -0.004
H18 0.003 0.003 0.002
H19 -0.001 -0.001 0.001
H20 -0.001 0.010 -0.011
H21 -0.007 0.008 -0.009
H22 0.001 0.003 0.000
H23 -0.006 -0.001 -0.009
H24 -0.003 -0.002 -0.018
H25 1.388 -2.652 1.595
H26 -0.007 0.003 -0.010
H27 0.004 -0.007 -0.001

O=C1N[C@H](S)[C@H]1c1ccc([N+](=O)[O-])cc1

Positions:
O1 0.880 3.202 0.795
C2 -0.139 2.633 0.514
N3 -1.241 2.993 -0.212
C4 -1.918 1.710 -0.106
S5 -3.590 1.709 0.563
C6 -0.735 1.238 0.791
C7 0.042 0.040 0.334
C8 1.428 0.091 0.199
C9 2.133 -1.029 -0.225
C10 1.430 -2.188 -0.508
N11 2.170 -3.371 -0.967
O12 3.385 -3.278 -1.061
O13 1.524 -4.377 -1.226
C14 0.052 -2.271 -0.380
C15 -0.637 -1.147 0.048
H16 -1.480 3.838 -0.705
H17 -1.983 1.170 -1.050
H18 -3.272 2.294 1.725
H19 -1.041 1.137 1.833
H20 1.954 1.008 0.425
H21 3.312 -1.012 -0.350
H22 -0.452 -3.196 -0.610
H23 -1.713 -1.192 0.163

Forces:
O1 0.014 0.013 0.001
C2 0.002 -0.025 0.006
N3 -0.012 0.044 -0.012
C4 -0.013 -0.010 0.002
S5 0.009 0.008 0.008
C6 -0.005 -0.012 0.018
C7 -0.008 -0.017 -0.008
C8 0.120 0.027 -0.004
C9 2.608 0.096 -0.255
C10 0.128 -0.016 -0.030
N11 0.053 -0.007 0.000
O12 -0.040 -0.052 -0.013
O13 0.005 0.020 0.007
C14 0.017 0.006 0.005
C15 -0.049 0.014 0.012
H16 0.004 -0.013 0.005
H17 -0.001 -0.001 -0.005
H18 -0.002 -0.005 -0.008
H19 0.001 0.001 -0.014
H20 -0.014 -0.006 0.000
H21 -2.840 -0.066 0.291
H22 0.007 0.003 -0.001
H23 0.015 -0.001 -0.005